Computed reaction thermochemistry (gas phase, 298.15 K, machine-learned potential, ±0.8 kcal/mol)

reaction,ΔH (kcal/mol),ΔG (kcal/mol),log10 K
O=CC(Cc1ccc(F)cc1)C(=O)O + [H][H] (hydrogen) -> O=C(O)C(CO)Cc1ccc(F)cc1,-21.2,-11.9,8.7
O=CC(Cc1ccco1)c1ccco1 + O (water) -> OC(O)C(Cc1ccco1)c1ccco1,-8.0,3.9,-2.9
O=CC(Cc1cccs1)c1ccc([N+](=O)[O-])cc1 + O (water) -> O=[N+]([O-])c1ccc(C(Cc2cccs2)C(O)O)cc1,-8.1,3.8,-2.8
O=CC(Cc1ccncc1)C(F)(F)F + NO (hydroxylamine) -> ON=CC(Cc1ccncc1)C(F)(F)F + O (water),-14.3,-12.6,9.3
O=CC(Cl)CCCl + O (water) -> O=CC(Cl)CCO + Cl (hydrogen chloride),6.4,6.7,-4.9
O=CC(Cl)CO + C#N (hydrogen cyanide) -> N#CC(O)C(Cl)CO,-13.8,-3.0,2.2